Bond dissociation enthalpies, calculated (isolated molecules, 298.15 K, machine-learned potential, ±0.5 kcal/mol)

NC(=O)CC(F)(F)F

| bond | radicals formed | bond dissociation enthalpy (kcal/mol) |
| --- | --- | --- |
| C-C | N[C]=O + [CH2]C(F)(F)F | 87.6 |
| C-C | [CH2]C(N)=O + F[C](F)F | 95.2 |
| C-N | [NH2] + O=[C]CC(F)(F)F | 100.1 |
| C-H | NC(=O)[CH]C(F)(F)F + [H] | 100.2 |
| N-H | [NH]C(=O)CC(F)(F)F + [H] | 113.8 |
| C-F | NC(=O)C[C](F)F + [F] | 126.5 |

C#CCC=CN(C)CC(C)=O

| bond | radicals formed | bond dissociation enthalpy (kcal/mol) |
| --- | --- | --- |
| C-N | C#CCC=C[N]C + [CH2]C(C)=O | 62.2 |
| C-N | C#CCC=C[N]CC(C)=O + [CH3] | 68.9 |
| C-C | C#CCC=CN([CH2])C + C[C]=O | 73.6 |
| C-H | C#C[CH]C=CN(C)CC(C)=O + [H] | 76.2 |
| C-H | C#CCC=CN(C)[CH]C(C)=O + [H] | 82.5 |
| C-C | C#CCC=CN(C)C[C]=O + [CH3] | 83.6 |
| C-C | C#C[CH2] + [CH]=CN(C)CC(C)=O | 91.1 |
| C-H | C#CCC=CN([CH2])CC(C)=O + [H] | 91.2 |
| C-H | C#CCC=CN(C)CC([CH2])=O + [H] | 95.9 |
| C-N | [CH]=CCC#C + C[N]CC(C)=O | 96.3 |
| C-H | C#CCC=[C]N(C)CC(C)=O + [H] | 106.8 |
| C-C | [C]#C + [CH2]C=CN(C)CC(C)=O | 108.8 |
| C-H | C#CC[C]=CN(C)CC(C)=O + [H] | 111.1 |
| C-H | [C]#CCC=CN(C)CC(C)=O + [H] | 133.2 |

NS(=O)(=O)c1ccc(F)cc1

| bond | radicals formed | bond dissociation enthalpy (kcal/mol) |
| --- | --- | --- |
| N-S | [NH2] + O=[S](=O)c1ccc(F)cc1 | 76.7 |
| C-S | N[S](=O)=O + Fc1cc[c]cc1 | 85.2 |
| N-H | [NH]S(=O)(=O)c1ccc(F)cc1 + [H] | 105.9 |
| C-H | NS(=O)(=O)c1[c]cc(F)cc1 + [H] | 114.8 |
| C-H | NS(=O)(=O)c1c[c]c(F)cc1 + [H] | 115.8 |
| C-F | NS(=O)(=O)c1cc[c]cc1 + [F] | 126.7 |